# Computed conformers (isolated molecules, atoms numbered as in the SMILES, hydrogens last, ±0.4 kJ/mol)

## C[Si](C)(C)[C@H]1C[C@H](SCOC[C@H]2CCCCCS2)CS1

conformer	shape	relative energy (kJ/mol)
1	C1-Si2-C5-C6 -51°; C6-C7-S8-C9 79°; C7-S8-C9-O10 63°; S8-C9-O10-C11 69°; C9-O10-C11-C12 72°	0.0
2	C1-Si2-C5-C6 68°; C6-C7-S8-C9 79°; C7-S8-C9-O10 64°; S8-C9-O10-C11 69°; C9-O10-C11-C12 175°	2.0
3	C1-Si2-C5-C6 -51°; C6-C7-S8-C9 85°; C7-S8-C9-O10 -69°; S8-C9-O10-C11 -169°; C9-O10-C11-C12 180°	3.6
4	C1-Si2-C5-C6 -175°; C6-C7-S8-C9 167°; C7-S8-C9-O10 71°; S8-C9-O10-C11 68°; C9-O10-C11-C12 81°	3.9
5	C1-Si2-C5-C6 -172°; C6-C7-S8-C9 -69°; C7-S8-C9-O10 -80°; S8-C9-O10-C11 -72°; C9-O10-C11-C12 177°	6.2

## C[Si](C)(C)[C@H]1C[C@H](SCOC[C@@H]2CCCCCS2)CS1

conformer	shape	relative energy (kJ/mol)
1	C1-Si2-C5-C6 66°; C6-C7-S8-C9 -176°; C7-S8-C9-O10 77°; S8-C9-O10-C11 66°; C9-O10-C11-C12 179°	0.0
2	C1-Si2-C5-C6 67°; C6-C7-S8-C9 174°; C7-S8-C9-O10 74°; S8-C9-O10-C11 69°; C9-O10-C11-C12 117°	0.7
3	C1-Si2-C5-C6 -166°; C6-C7-S8-C9 -86°; C7-S8-C9-O10 90°; S8-C9-O10-C11 178°; C9-O10-C11-C12 -177°	2.3
4	C1-Si2-C5-C6 -172°; C6-C7-S8-C9 164°; C7-S8-C9-O10 -63°; S8-C9-O10-C11 -70°; C9-O10-C11-C12 -83°	4.3
5	C1-Si2-C5-C6 -49°; C6-C7-S8-C9 175°; C7-S8-C9-O10 -62°; S8-C9-O10-C11 178°; C9-O10-C11-C12 -175°	6.6

## C[Si](C)(C)[C@H]1C[C@@H](SCOC[C@H]2CCCCCS2)CS1

conformer	shape	relative energy (kJ/mol)
1	C1-Si2-C5-C6 64°; C6-C7-S8-C9 79°; C7-S8-C9-O10 -58°; S8-C9-O10-C11 -72°; C9-O10-C11-C12 173°	0.0
2	C1-Si2-C5-C6 -53°; C6-C7-S8-C9 -79°; C7-S8-C9-O10 -60°; S8-C9-O10-C11 -66°; C9-O10-C11-C12 108°	0.8
3	C1-Si2-C5-C6 66°; C6-C7-S8-C9 -80°; C7-S8-C9-O10 -65°; S8-C9-O10-C11 -86°; C9-O10-C11-C12 83°	4.6
4	C1-Si2-C5-C6 67°; C6-C7-S8-C9 52°; C7-S8-C9-O10 -76°; S8-C9-O10-C11 -56°; C9-O10-C11-C12 -54°	4.6
5	C1-Si2-C5-C6 -51°; C6-C7-S8-C9 -179°; C7-S8-C9-O10 58°; S8-C9-O10-C11 69°; C9-O10-C11-C12 172°	4.8

## N/C=C/OB(OCc1ccccc1)C1(CCO)CC1

conformer	shape	relative energy (kJ/mol)
1	H20-N1-C2-C3 -14°; C2-C3-O4-B5 -131°; C3-O4-B5-O6 -166°; O4-B5-O6-C7 10°; B5-O6-C7-C8 78°	0.0
2	H20-N1-C2-C3 -138°; C2-C3-O4-B5 -173°; C3-O4-B5-O6 3°; O4-B5-O6-C7 -175°; B5-O6-C7-C8 -100°	2.4
3	H20-N1-C2-C3 138°; C2-C3-O4-B5 -131°; C3-O4-B5-O6 19°; O4-B5-O6-C7 16°; B5-O6-C7-C8 -97°	5.6
4	H20-N1-C2-C3 14°; C2-C3-O4-B5 -178°; C3-O4-B5-O6 6°; O4-B5-O6-C7 -165°; B5-O6-C7-C8 121°	6.6
5	H20-N1-C2-C3 140°; C2-C3-O4-B5 156°; C3-O4-B5-O6 -21°; O4-B5-O6-C7 -19°; B5-O6-C7-C8 -143°	13.7

## C=C[C@H](CCO)S/C=C/C(C)(C)C

conformer	shape	relative energy (kJ/mol)
1	C1-C2-C3-C4 -124°; C2-C3-C4-C5 -173°; C3-C4-C5-O6 -49°; C4-C5-O6-H22 79°; C2-C3-S7-C8 -64°	0.0
2	C1-C2-C3-C4 -126°; C2-C3-C4-C5 63°; C3-C4-C5-O6 62°; C4-C5-O6-H22 -177°; C2-C3-S7-C8 -64°	1.6
3	C1-C2-C3-C4 -127°; C2-C3-C4-C5 63°; C3-C4-C5-O6 62°; C4-C5-O6-H22 -176°; C2-C3-S7-C8 -65°	1.7
4	C1-C2-C3-C4 11°; C2-C3-C4-C5 168°; C3-C4-C5-O6 -60°; C4-C5-O6-H22 -67°; C2-C3-S7-C8 64°	2.9
5	C1-C2-C3-C4 -117°; C2-C3-C4-C5 175°; C3-C4-C5-O6 77°; C4-C5-O6-H22 -63°; C2-C3-S7-C8 70°	3.5

## CN[C@]1(F)[C@H](C#N)NCN[C@H]1CO[C@H]1CCCc2cn[nH]c2C1

conformer	shape	relative energy (kJ/mol)
1	C1-N2-C3-F4 54°; N10-C11-C12-O13 -164°; C11-C12-O13-C14 67°; C12-O13-C14-C15 123°; N2 on C3 equatorial; F4 on C3 axial; C6 on C5 axial; C12 on C11 equatorial; hydrogen bond N2-H···O13 2.12 Å; hydrogen bond N21-H···N7 2.29 Å	0.0
2	C1-N2-C3-F4 56°; N10-C11-C12-O13 -169°; C11-C12-O13-C14 -159°; C12-O13-C14-C15 170°; N2 on C3 equatorial; F4 on C3 axial; C6 on C5 axial; C12 on C11 equatorial; hydrogen bond N2-H···O13 2.04 Å	11.7
3	C1-N2-C3-F4 69°; N10-C11-C12-O13 -55°; C11-C12-O13-C14 149°; C12-O13-C14-C15 162°; N2 on C3 equatorial; F4 on C3 axial; C6 on C5 axial; C12 on C11 equatorial	20.4
4	C1-N2-C3-F4 67°; N10-C11-C12-O13 54°; C11-C12-O13-C14 100°; C12-O13-C14-C15 87°; N2 on C3 equatorial; F4 on C3 axial; C6 on C5 axial; C12 on C11 equatorial	32.3
5	C1-N2-C3-F4 -155°; N10-C11-C12-O13 -65°; C11-C12-O13-C14 179°; C12-O13-C14-C15 157°; N2 on C3 equatorial; F4 on C3 axial; C6 on C5 axial; C12 on C11 equatorial	32.5